## Electron affinities of radicals, calculated (isolated molecules, 298.15 K, machine-learned potential, ±2 kJ/mol)

radical                 anion                    electron affinity (kJ/mol)
[CH2]S(=O)(=O)CC=NCC=O  [CH2-]S(=O)(=O)CC=NCC=O  245
CS(=O)(=O)[CH]C=NCC=O   CS(=O)(=O)[CH-]C=NCC=O   286
CS(=O)(=O)CC=N[CH]C=O   CS(=O)(=O)CC=N[CH-]C=O   257